# Calculated conformers (isolated molecules, atoms numbered as in the SMILES, hydrogens last, ±0.1 kcal/mol)

## CC(=O)N[C@@H]1C[C@H](F)OC1=O

conformer	shape	relative energy (kcal/mol)
1	C1-C2-N4-C5 -171°; C2-N4-C5-C6 -75°	0.00
2	C1-C2-N4-C5 -172°; C2-N4-C5-C6 -75°	0.17
3	C1-C2-N4-C5 -172°; C2-N4-C5-C6 -75°	0.65
4	C1-C2-N4-C5 -176°; C2-N4-C5-C6 -125°	1.08

## C=C(C)N(COC)C(=O)O

conformer	shape	relative energy (kcal/mol)
1	C1-C2-N4-C5 -29°; C2-N4-C5-O6 78°; N4-C5-O6-C7 68°; C2-N4-C8-O9 -6°; N4-C8-O10-H21 -180°	0.00
2	C1-C2-N4-C5 29°; C2-N4-C5-O6 -86°; N4-C5-O6-C7 -176°; C2-N4-C8-O9 0°; N4-C8-O10-H21 -180°	1.18
3	C1-C2-N4-C5 -144°; C2-N4-C5-O6 61°; N4-C5-O6-C7 67°; C2-N4-C8-O9 5°; N4-C8-O10-H21 -179°	1.43
4	C1-C2-N4-C5 -29°; C2-N4-C5-O6 114°; N4-C5-O6-C7 -69°; C2-N4-C8-O9 -13°; N4-C8-O10-H21 177°	2.63
5	C1-C2-N4-C5 135°; C2-N4-C5-O6 -60°; N4-C5-O6-C7 -70°; C2-N4-C8-O9 167°; N4-C8-O10-H21 2°	3.05

## CC(C)[C@@H]1CC[C@H]1NC(=O)[C@@H]1C[C@](Cl)([N+](=O)[O-])C[C@@H]2SCS[C@H]21

conformer	shape	relative energy (kcal/mol)
1	C1-C2-C4-C5 -175°; C6-C7-N8-C9 -159°; C7-N8-C9-O10 5°; N8-C9-C11-C12 -149°; C12-C13-N15-O16 44°; C9 on C11 equatorial; Cl14 on C13 axial; N15 on C13 equatorial; S20 on C19 equatorial; S22 on C23 equatorial	0.00
2	C1-C2-C4-C5 179°; C6-C7-N8-C9 -145°; C7-N8-C9-O10 -1°; N8-C9-C11-C12 -120°; C12-C13-N15-O16 36°; C9 on C11 equatorial; Cl14 on C13 axial; N15 on C13 equatorial; S20 on C19 equatorial; S22 on C23 equatorial	0.71
3	C1-C2-C4-C5 -66°; C6-C7-N8-C9 -141°; C7-N8-C9-O10 -2°; N8-C9-C11-C12 118°; C12-C13-N15-O16 117°; C9 on C11 equatorial; Cl14 on C13 axial; N15 on C13 equatorial; S20 on C19 equatorial; S22 on C23 equatorial	1.29
4	C1-C2-C4-C5 -180°; C6-C7-N8-C9 -87°; C7-N8-C9-O10 1°; N8-C9-C11-C12 -138°; C12-C13-N15-O16 -130°; C9 on C11 equatorial; Cl14 on C13 axial; N15 on C13 equatorial; S20 on C19 equatorial; S22 on C23 equatorial	1.37
5	C1-C2-C4-C5 177°; C6-C7-N8-C9 52°; C7-N8-C9-O10 4°; N8-C9-C11-C12 -145°; C12-C13-N15-O16 -137°; C9 on C11 equatorial; Cl14 on C13 axial; N15 on C13 equatorial; S20 on C19 equatorial; S22 on C23 equatorial	2.32

## C#CCCc1cc(CO)cc(O[C@@]2(Cl)CCCCS2)c1

conformer	shape	relative energy (kcal/mol)
1	C2-C3-C4-C5 65°; C3-C4-C5-C6 86°; C6-C7-C8-O9 -36°; C7-C8-O9-H29 -60°; C10-C11-O12-C13 -41°; O12 on C13 axial; Cl14 on C13 equatorial	0.00
2	C2-C3-C4-C5 -63°; C3-C4-C5-C6 103°; C6-C7-C8-O9 48°; C7-C8-O9-H29 53°; C10-C11-O12-C13 157°; O12 on C13 axial; Cl14 on C13 equatorial	0.92
3	C2-C3-C4-C5 -179°; C3-C4-C5-C6 -96°; C6-C7-C8-O9 -143°; C7-C8-O9-H29 55°; C10-C11-O12-C13 -96°; O12 on C13 axial; Cl14 on C13 equatorial	1.13
4	C2-C3-C4-C5 178°; C3-C4-C5-C6 104°; C6-C7-C8-O9 51°; C7-C8-O9-H29 53°; C10-C11-O12-C13 169°; O12 on C13 equatorial; Cl14 on C13 axial	1.48
5	C2-C3-C4-C5 65°; C3-C4-C5-C6 88°; C6-C7-C8-O9 54°; C7-C8-O9-H29 54°; C10-C11-O12-C13 96°; O12 on C13 equatorial; Cl14 on C13 axial	1.56